Conformers of CO/C(C)=N/O (calculated, isolated molecules, atoms numbered as in the SMILES, hydrogens last, machine-learned potential, ±0.1 kcal/mol):

conformer  shape                                 energy above the lowest (kcal/mol)
1          C1-O2-C3-C4 -180°; C3-N5-O6-H13 180°  0.00
2          C1-O2-C3-C4 -3°; C3-N5-O6-H13 179°    7.38